Calculated conformers (gas phase, atoms numbered as in the SMILES, hydrogens last, ±0.004 eV)

CC(=O)N[C@H]1CC[C@H]([C@H](N)C(F)F)C[C@@H]1Cc1nnns1:

conformer	shape	energy above the lowest (eV)
1	C1-C2-N4-C5 -177°; C2-N4-C5-C6 137°; C7-C8-C9-N10 174°; C8-C9-N10-H33 177°; C8-C9-C11-F12 177°; N4 on C5 equatorial; C9 on C8 equatorial; C16 on C15 equatorial	0.000
2	C1-C2-N4-C5 -179°; C2-N4-C5-C6 -64°; C7-C8-C9-N10 -73°; C8-C9-N10-H33 -75°; C8-C9-C11-F12 71°; N4 on C5 equatorial; C9 on C8 equatorial; C16 on C15 equatorial	0.029
3	C1-C2-N4-C5 -175°; C2-N4-C5-C6 136°; C7-C8-C9-N10 172°; C8-C9-N10-H33 174°; C8-C9-C11-F12 60°; N4 on C5 equatorial; C9 on C8 equatorial; C16 on C15 equatorial	0.049
4	C1-C2-N4-C5 -180°; C2-N4-C5-C6 -63°; C7-C8-C9-N10 175°; C8-C9-N10-H33 70°; C8-C9-C11-F12 -72°; N4 on C5 equatorial; C9 on C8 equatorial; C16 on C15 equatorial	0.108
5	C1-C2-N4-C5 -175°; C2-N4-C5-C6 -67°; C7-C8-C9-N10 -61°; C8-C9-N10-H33 -40°; C8-C9-C11-F12 -160°; N4 on C5 equatorial; C9 on C8 equatorial; C16 on C15 equatorial	0.109

CC1CCN(C=O)CC1:

conformer	shape	energy above the lowest (eV)
1	C4-N5-C6-O7 -177°	0.000
2	C4-N5-C6-O7 -176°	0.239

C=C[C@H]1CCC(=O)[C@H](O)C1:

conformer	shape	energy above the lowest (eV)
1	C1-C2-C3-C4 -136°; C6-C8-O9-H20 4°; hydrogen bond O9-H···O7 2.03 Å	0.000
2	C1-C2-C3-C4 119°; C6-C8-O9-H20 3°; hydrogen bond O9-H···O7 2.03 Å	0.024
3	C1-C2-C3-C4 119°; C6-C8-O9-H20 70°	0.132
4	C1-C2-C3-C4 113°; C6-C8-O9-H20 11°; hydrogen bond O9-H···O7 2.05 Å	0.146
5	C1-C2-C3-C4 -121°; C6-C8-O9-H20 70°	0.148